A distorted molecule: calculated positions (pm) and forces (nN, ±0.014); atoms in the order of the SMILES, hydrogens last

O=C(CO)C(=O)Cc1ccc(C(F)(F)F)cc1

Energy above the relaxed shape: 85 zJ

atom x y z Fx Fy Fz
O1 -244.8 -70.7 -152.7 0.738 -1.880 1.985
C2 -207.3 -164.4 -81.0 -0.374 2.878 -1.778
C3 -189.0 -299.1 -138.8 1.756 -0.874 1.485
O4 -217.7 -306.4 -271.4 -1.182 2.215 -2.568
C5 -174.4 -144.7 67.5 -1.625 2.053 -0.059
O6 -155.3 -239.8 137.4 0.604 -1.617 0.594
C7 -177.2 -2.7 122.8 2.324 0.430 -5.509
C8 -39.6 58.1 91.0 -2.033 2.139 -3.469
C9 70.6 28.8 164.6 2.383 0.892 -0.435
C10 196.3 82.3 132.9 -1.194 -0.976 0.756
C11 210.1 166.2 24.6 4.063 0.044 2.169
C12 348.1 229.1 1.8 -3.555 -0.127 -3.120
F13 358.5 256.7 -132.0 0.769 -0.491 0.961
F14 444.8 148.0 36.9 1.111 -0.040 0.325
F15 360.9 346.2 61.6 0.543 0.292 1.009
C16 104.0 196.7 -52.9 -3.689 0.668 -1.186
C17 -22.4 145.6 -21.9 -0.741 -1.256 0.575
H18 -84.3 -328.1 -120.1 -0.140 0.116 0.167
H19 -247.9 -369.0 -82.7 -0.698 -0.790 0.813
H20 -243.7 -214.3 -297.4 0.408 -1.696 0.135
H21 -187.2 -5.7 223.8 -0.921 -0.424 4.644
H22 -254.0 57.3 74.3 -0.027 -0.225 0.137
H23 64.3 -34.6 247.4 -0.290 -1.522 1.890
H24 279.0 53.6 195.4 0.407 0.242 -0.054
H25 110.9 264.7 -135.5 0.383 0.191 -0.453
H26 -108.1 168.3 -88.2 0.981 -0.241 0.987